Bond strengths, calculated (isolated molecules, 298.15 K, machine-learned potential, ±1.8 kJ/mol)

CCC(C)=NC:

bond: radicals formed, bond dissociation enthalpy (kJ/mol)
C-C: [CH3] (methyl radical) + [CH2]C(C)=NC, 331.2
C-C: [CH2]C (ethyl radical) + C[C]=NC, 359.8
C-C: CC[C]=NC + [CH3] (methyl radical), 364.4
C-N: CCC(C)=[N] + [CH3] (methyl radical), 301.0
C-H: [CH2]CC(C)=NC + [H] (hydrogen atom), 425.4
C-H: C[CH]C(C)=NC + [H] (hydrogen atom), 366.8
C-H: [CH2]C(CC)=NC + [H] (hydrogen atom), 386.0
C-H: [CH2]N=C(C)CC + [H] (hydrogen atom), 367.5

CCC(CCl)=NC:

C-C: [CH3] (methyl radical) + [CH2]C(CCl)=NC, 332.0
C-C: [CH2]C (ethyl radical) + CN=[C]CCl, 361.3
C-C: CC[C]=NC + [CH2]Cl, 350.1
C-Cl: [CH2]C(CC)=NC + [Cl] (chlorine atom), 306.7
C-N: CCC(=[N])CCl + [CH3] (methyl radical), 305.0
C-H: [CH2]CC(CCl)=NC + [H] (hydrogen atom), 424.9
C-H: C[CH]C(CCl)=NC + [H] (hydrogen atom), 368.5
C-H: CCC([CH]Cl)=NC + [H] (hydrogen atom), 367.6
C-H: [CH2]N=C(CC)CCl + [H] (hydrogen atom), 364.6

CCCC(C)=NC:

C-C: [CH3] (methyl radical) + [CH2]CC(C)=NC, 374.5
C-C: [CH2]C (ethyl radical) + [CH2]C(C)=NC, 326.5
C-C: [CH2]CC + C[C]=NC, 360.6
C-C: CCC[C]=NC + [CH3] (methyl radical), 364.6
C-N: CCCC(C)=[N] + [CH3] (methyl radical), 300.7
C-H: [CH2]CCC(C)=NC + [H] (hydrogen atom), 423.5
C-H: C[CH]CC(C)=NC + [H] (hydrogen atom), 413.8
C-H: CC[CH]C(C)=NC + [H] (hydrogen atom), 369.7
C-H: [CH2]C(CCC)=NC + [H] (hydrogen atom), 385.6
C-H: [CH2]N=C(C)CCC + [H] (hydrogen atom), 367.1

CCCC(CC(C)=O)=NC:

C-C: [CH3] (methyl radical) + [CH2]CC(CC(C)=O)=NC, 375.9
C-C: [CH2]C (ethyl radical) + [CH2]C(CC(C)=O)=NC, 330.6
C-C: [CH2]CC + CN=[C]CC(C)=O, 363.5
C-C: CCC[C]=NC + [CH2]C(C)=O, 338.1
C-C: [CH2]C(CCC)=NC + C[C]=O (acetyl radical), 308.0
C-C: CCCC(C[C]=O)=NC + [CH3] (methyl radical), 356.3
C-N: CCCC(=[N])CC(C)=O + [CH3] (methyl radical), 303.4
C-H: [CH2]CCC(CC(C)=O)=NC + [H] (hydrogen atom), 425.9
C-H: C[CH]CC(CC(C)=O)=NC + [H] (hydrogen atom), 412.9
C-H: CC[CH]C(CC(C)=O)=NC + [H] (hydrogen atom), 370.7
C-H: CCCC([CH]C(C)=O)=NC + [H] (hydrogen atom), 367.1
C-H: [CH2]C(=O)CC(CCC)=NC + [H] (hydrogen atom), 404.1
C-H: [CH2]N=C(CCC)CC(C)=O + [H] (hydrogen atom), 364.8

CCCC(O)=NC:

C-C: [CH3] (methyl radical) + [CH2]CC(O)=NC, 377.8
C-C: [CH2]C (ethyl radical) + [CH2]C(O)=NC, 339.6
C-C: [CH2]CC + CN=[C]O, 393.8
C-O: CCC[C]=NC + [OH] (hydroxyl radical), 439.3
C-N: CCCC(=[N])O + [CH3] (methyl radical), 330.8
C-H: [CH2]CCC(O)=NC + [H] (hydrogen atom), 426.2
C-H: C[CH]CC(O)=NC + [H] (hydrogen atom), 415.5
C-H: CC[CH]C(O)=NC + [H] (hydrogen atom), 381.4
O-H: CCCC([O])=NC + [H] (hydrogen atom), 393.4
C-H: [CH2]N=C(O)CCC + [H] (hydrogen atom), 372.9

CCCC=NC:

C-C: [CH3] (methyl radical) + [CH2]CC=NC, 376.1
C-C: [CH2]C (ethyl radical) + [CH2]C=NC, 324.1
C-C: [CH2]CC + [CH]=NC, 374.7
C-N: CCCC=[N] + [CH3] (methyl radical), 309.4
C-H: [CH2]CCC=NC + [H] (hydrogen atom), 423.9
C-H: C[CH]CC=NC + [H] (hydrogen atom), 413.4
C-H: CC[CH]C=NC + [H] (hydrogen atom), 365.8
C-H: CCC[C]=NC + [H] (hydrogen atom), 404.3
C-H: [CH2]N=CCCC + [H] (hydrogen atom), 372.7

CN=C(Br)CC1CC1:

C-N: [CH3] (methyl radical) + [N]=C(Br)CC1CC1, 325.7
C-Br: CN=[C]CC1CC1 + [Br] (bromine atom), 308.1
C-C: CN=[C]Br + [CH2]C1CC1, 373.1
C-C: [CH2]C(Br)=NC + [CH]1CC1, 379.0
C-H: [CH2]N=C(Br)CC1CC1 + [H] (hydrogen atom), 375.3
C-H: CN=C(Br)[CH]C1CC1 + [H] (hydrogen atom), 368.5
C-H: CN=C(Br)C[C]1CC1 + [H] (hydrogen atom), 449.1
C-H: CN=C(Br)CC1[CH]C1 + [H] (hydrogen atom), 455.6

CN=C(C#N)CC1CC1:

C-N: [CH3] (methyl radical) + [N]=C(C#N)CC1CC1, 328.9
C-C: CN=[C]CC1CC1 + [C]#N, 488.0
C-C: CN=[C]C#N + [CH2]C1CC1, 365.6
C-C: [CH2]C(C#N)=NC + [CH]1CC1, 371.3
C-H: [CH2]N=C(C#N)CC1CC1 + [H] (hydrogen atom), 357.5
C-H: CN=C(C#N)[CH]C1CC1 + [H] (hydrogen atom), 356.6
C-H: CN=C(C#N)C[C]1CC1 + [H] (hydrogen atom), 447.3
C-H: CN=C(C#N)CC1[CH]C1 + [H] (hydrogen atom), 456.2